Calculated tautomers (isolated molecules, 298.15 K, machine-learned potential, ±1.7 kJ/mol)

| tautomer A | tautomer B | ΔH (A to B) (kJ/mol) | ΔG (A to B) (kJ/mol) |
| --- | --- | --- | --- |
| CC(O)=NCCCC#N | CC(=O)NCCCC#N | -50.9 | -50.8 |
| C=C(O)NCCCC#N | CC(=O)NCCCC#N | -109.0 | -107.9 |
| CC(O)=NCCCO | CC(=O)NCCCO | -50.6 | -53.5 |
| C=C(O)NCCCO | CC(=O)NCCCO | -108.8 | -114.7 |
| C=C(O)NCCCl | CC(=O)NCCCl | -105.1 | -108.6 |
| CC(O)=NCCCl | CC(=O)NCCCl | -55.7 | -57.4 |
| C=C(O)NCCOC(=C)O | CC(=O)NCCOC(C)=O | -214.7 | -219.5 |
| C=C(O)OCCNC(C)=O | CC(=O)NCCOC(C)=O | -110.1 | -110.7 |
| C=C(O)NCCOC(C)=O | CC(=O)NCCOC(C)=O | -105.4 | -113.3 |
| CC(=O)OCCN=C(C)O | CC(=O)NCCOC(C)=O | -50.8 | -57.4 |
| C=C(O)NCCON=O | CC(=O)NCCON=O | -106.1 | -109.3 |
| CC(O)=NCCON=O | CC(=O)NCCON=O | -55.7 | -59.1 |
| CC(O)=NCCc1ccc(Cl)cc1 | CC(=O)NCCc1ccc(Cl)cc1 | -50.3 | -53.8 |
| C=C(O)NCCc1ccc(Cl)cc1 | CC(=O)NCCc1ccc(Cl)cc1 | -103.5 | -107.3 |